## Isomers of C7H11F3O, computed (isolated molecules, 298.15 K, from a machine-learned potential, ±0.2 kcal/mol)

isomer: enthalpy above the lowest of these (kcal/mol)
O[C@@H]1CCC[C@H](C(F)(F)F)C1: 0.2
O[C@@H]1CCC[C@@H](C(F)(F)F)C1: 0.0